Computed electron affinities of radicals (gas phase, 298.15 K, ±1.9 kJ/mol)

radical	anion	electron affinity (kJ/mol)
CN(C)C1=NC=N[N]1	CN(C)c1ncn[n-]1	234.0